Conformers, calculated (gas phase, atoms numbered as in the SMILES, hydrogens last, machine-learned potential, ±0.4 kJ/mol)

**COC(=O)CNCN(O)/C=C(\N)c1cc2nccc(Br)c2cc1F**

| conformer | shape | energy above the lowest (kJ/mol) |
| --- | --- | --- |
| 1 | C1-O2-C3-O4 6°; O2-C3-C5-N6 145°; C3-C5-N6-C7 -78°; C5-N6-C7-N8 63°; N6-C7-N8-O9 70°; hydrogen bond O9-H···O4 1.92 Å; hydrogen bond N12-H···O9 2.13 Å | 0.00 |
| 2 | C1-O2-C3-O4 1°; O2-C3-C5-N6 -161°; C3-C5-N6-C7 -156°; C5-N6-C7-N8 63°; N6-C7-N8-O9 71° | 6.22 |
| 3 | C1-O2-C3-O4 0°; O2-C3-C5-N6 -159°; C3-C5-N6-C7 99°; C5-N6-C7-N8 -80°; N6-C7-N8-O9 -64° | 9.07 |
| 4 | C1-O2-C3-O4 -3°; O2-C3-C5-N6 -33°; C3-C5-N6-C7 -82°; C5-N6-C7-N8 71°; N6-C7-N8-O9 67°; hydrogen bond N12-H···O9 2.26 Å | 11.36 |
| 5 | C1-O2-C3-O4 0°; O2-C3-C5-N6 171°; C3-C5-N6-C7 -68°; C5-N6-C7-N8 -65°; N6-C7-N8-O9 105° | 23.89 |

**COC(=O)CNc1cc2c(B(O)O)c(NP(C)C)ncc2nn1**

| conformer | shape | energy above the lowest (kJ/mol) |
| --- | --- | --- |
| 1 | C1-O2-C3-O4 -1°; O2-C3-C5-N6 161°; C3-C5-N6-C7 -63°; C5-N6-C7-C8 -17°; C9-C10-B11-O12 -26°; hydrogen bond N15-H···O13 1.98 Å | 0.00 |
| 2 | C1-O2-C3-O4 -1°; O2-C3-C5-N6 -166°; C3-C5-N6-C7 65°; C5-N6-C7-C8 -164°; C9-C10-B11-O12 177°; hydrogen bond N15-H···O12 1.85 Å | 4.88 |
| 3 | C1-O2-C3-O4 -4°; O2-C3-C5-N6 -17°; C3-C5-N6-C7 -60°; C5-N6-C7-C8 167°; C9-C10-B11-O12 -32° | 7.23 |
| 4 | C1-O2-C3-O4 1°; O2-C3-C5-N6 -176°; C3-C5-N6-C7 -168°; C5-N6-C7-C8 -12°; C9-C10-B11-O12 -46° | 11.98 |
| 5 | C1-O2-C3-O4 1°; O2-C3-C5-N6 166°; C3-C5-N6-C7 -64°; C5-N6-C7-C8 164°; C9-C10-B11-O12 -138° | 12.18 |

**COC(=O)CNc1cnn([Si](C)(C)C)n1**

| conformer | shape | energy above the lowest (kJ/mol) |
| --- | --- | --- |
| 1 | C1-O2-C3-O4 -1°; O2-C3-C5-N6 -161°; C3-C5-N6-C7 66°; C5-N6-C7-C8 -169°; N9-N10-Si11-C12 147° | 0.00 |
| 2 | C1-O2-C3-O4 -1°; O2-C3-C5-N6 -159°; C3-C5-N6-C7 65°; C5-N6-C7-C8 -170°; N9-N10-Si11-C12 29° | 0.08 |
| 3 | C1-O2-C3-O4 1°; O2-C3-C5-N6 -167°; C3-C5-N6-C7 -159°; C5-N6-C7-C8 167°; N9-N10-Si11-C12 -29° | 0.38 |
| 4 | C1-O2-C3-O4 0°; O2-C3-C5-N6 161°; C3-C5-N6-C7 -67°; C5-N6-C7-C8 168°; N9-N10-Si11-C12 -174° | 0.93 |
| 5 | C1-O2-C3-O4 -1°; O2-C3-C5-N6 166°; C3-C5-N6-C7 162°; C5-N6-C7-C8 24°; N9-N10-Si11-C12 151° | 5.92 |

**COC(=O)CNc1nncs1**

| conformer | shape | energy above the lowest (kJ/mol) |
| --- | --- | --- |
| 1 | C1-O2-C3-O4 1°; O2-C3-C5-N6 -171°; C3-C5-N6-C7 -163°; C5-N6-C7-N8 -12° | 0.00 |
| 2 | C1-O2-C3-O4 -1°; O2-C3-C5-N6 -165°; C3-C5-N6-C7 71°; C5-N6-C7-N8 14° | 2.10 |
| 3 | C1-O2-C3-O4 -4°; O2-C3-C5-N6 -17°; C3-C5-N6-C7 -66°; C5-N6-C7-N8 -12° | 7.85 |
| 4 | C1-O2-C3-O4 0°; O2-C3-C5-N6 172°; C3-C5-N6-C7 166°; C5-N6-C7-N8 -162° | 7.86 |
| 5 | C1-O2-C3-O4 0°; O2-C3-C5-N6 -171°; C3-C5-N6-C7 67°; C5-N6-C7-N8 -158° | 10.21 |

**COC(=O)COC(=O)C(=O)[C@]12CNC[C@H]1[C@@](O)(CCN)CNC2**

| conformer | shape | energy above the lowest (kJ/mol) |
| --- | --- | --- |
| 1 | C1-O2-C3-O4 -3°; O2-C3-C5-O6 -6°; C3-C5-O6-C7 -70°; C5-O6-C7-O8 -2°; O6-C7-C9-O10 50°; hydrogen bond O17-H···N20 1.94 Å | 0.00 |
| 2 | C1-O2-C3-O4 1°; O2-C3-C5-O6 -175°; C3-C5-O6-C7 -175°; C5-O6-C7-O8 0°; O6-C7-C9-O10 50°; hydrogen bond O17-H···N20 1.89 Å | 4.86 |
| 3 | C1-O2-C3-O4 0°; O2-C3-C5-O6 175°; C3-C5-O6-C7 175°; C5-O6-C7-O8 0°; O6-C7-C9-O10 -44°; hydrogen bond O17-H···N20 1.94 Å | 7.93 |
| 4 | C1-O2-C3-O4 1°; O2-C3-C5-O6 -180°; C3-C5-O6-C7 -74°; C5-O6-C7-O8 -3°; O6-C7-C9-O10 -28°; hydrogen bond O17-H···N20 2.14 Å | 13.94 |
| 5 | C1-O2-C3-O4 -2°; O2-C3-C5-O6 170°; C3-C5-O6-C7 57°; C5-O6-C7-O8 -172°; O6-C7-C9-O10 32°; hydrogen bond O17-H···N20 1.94 Å; hydrogen bond N22-H···N13 2.24 Å | 16.35 |

**COC(=O)COC(=O)C(=O)[C@]12CNC[C@@H]1[C@@](O)(CCN)CNC2**

| conformer | shape | energy above the lowest (kJ/mol) |
| --- | --- | --- |
| 1 | C1-O2-C3-O4 1°; O2-C3-C5-O6 175°; C3-C5-O6-C7 -75°; C5-O6-C7-O8 3°; O6-C7-C9-O10 71°; C9 on C11 axial; C12 on C11 equatorial; C14 on C15 equatorial; O17 on C16 axial; C18 on C16 equatorial; hydrogen bond N13-H···O4 2.08 Å; hydrogen bond O17-H···O8 2.06 Å | 0.00 |
| 2 | C1-O2-C3-O4 0°; O2-C3-C5-O6 165°; C3-C5-O6-C7 -70°; C5-O6-C7-O8 1°; O6-C7-C9-O10 64°; C9 on C11 axial; C12 on C11 equatorial; C14 on C15 equatorial; O17 on C16 axial; C18 on C16 equatorial; hydrogen bond O17-H···N20 1.90 Å | 4.44 |
| 3 | C1-O2-C3-O4 0°; O2-C3-C5-O6 175°; C3-C5-O6-C7 -72°; C5-O6-C7-O8 -7°; O6-C7-C9-O10 46°; C9 on C11 axial; C12 on C11 equatorial; C14 on C15 equatorial; O17 on C16 axial; C18 on C16 equatorial; hydrogen bond O17-H···O4 2.02 Å; hydrogen bond N22-H···O8 2.23 Å | 18.27 |
| 4 | C1-O2-C3-O4 -4°; O2-C3-C5-O6 -14°; C3-C5-O6-C7 -72°; C5-O6-C7-O8 6°; O6-C7-C9-O10 -75°; C9 on C11 axial; C12 on C11 equatorial; C14 on C15 equatorial; O17 on C16 axial; C18 on C16 equatorial; hydrogen bond O17-H···O10 2.05 Å | 21.17 |
| 5 | C1-O2-C3-O4 -1°; O2-C3-C5-O6 -179°; C3-C5-O6-C7 71°; C5-O6-C7-O8 7°; O6-C7-C9-O10 19°; C9 on C11 axial; C12 on C11 equatorial; C14 on C15 equatorial; O17 on C16 axial; C18 on C16 equatorial; hydrogen bond O17-H···O10 1.93 Å | 22.14 |